Calculated geometry (gas phase, Å, at the energy minimum)

C[Si](C)(C)/C=C\[C@@H](C=O)CCl, C8H15ClOSi

Rotational constants (GHz): 1.033, 0.506, 0.397

26
C8H15ClOSi
C -2.2839 0.1981 -0.1681
C 0.3540 -1.3589 0.0894
H -2.5903 -1.2449 2.7431
C 2.5625 1.1487 -0.6227
C -1.7783 -1.6944 2.1703
H 0.4425 -2.4249 0.2891
C 1.2103 -0.8766 -0.8206
H 1.9308 -1.5380 -1.2966
H -1.0494 -2.0908 2.8786
O 3.5057 1.5671 -1.2474
H 1.5467 1.7446 -3.0506
H -3.1035 0.6690 0.3779
H 0.4646 1.1232 -0.8637
H -1.0626 1.4246 2.6324
H 0.1475 1.7396 1.3967
H 0.4968 0.6033 2.6989
H 2.5607 1.1516 0.4814
H -2.6986 -0.6162 -0.7633
H 2.1641 0.0966 -3.1892
C 1.3156 0.5602 -1.2565
H -1.8771 0.9316 -0.8644
Si -0.9978 -0.4493 1.0207
C -0.2839 0.9593 2.0252
Cl -0.1623 0.1992 -3.5068
H -2.1911 -2.5348 1.6103
C 1.3770 0.7123 -2.7643

Br[C@@H](CCCc1ccccc1)c1cccs1, C14H15BrS

Rotational constants (GHz): 0.487, 0.241, 0.199

31
C14H15BrS
H -2.9177 -0.7719 -1.4905
H -1.0560 0.0913 2.9151
H 0.8295 1.5771 1.8251
C 1.5007 -1.7338 1.9346
S 0.3153 0.8804 -2.2123
C -1.8356 -0.8117 -1.5928
H 3.4446 -2.6100 1.6963
H -1.0541 -1.6031 2.4550
C 1.4010 0.6575 1.7994
H -2.5574 -0.2178 1.0192
H 1.0061 -2.6882 2.0651
H -3.2060 1.4565 -2.6611
C -1.1770 -1.2277 -0.2888
C -1.3583 0.4826 -2.1390
C 0.7457 -0.5633 1.9715
C -2.1281 1.5083 -2.6169
C 2.7737 0.7063 1.5912
H 0.7892 3.0878 -3.1238
C -1.4805 -0.2431 0.8350
H 3.2640 1.6607 1.4590
C 3.5161 -0.4702 1.5509
C -0.7507 -0.6051 2.1322
H -1.1871 0.7632 0.5279
H -1.7792 3.5306 -3.4530
C 2.8762 -1.6910 1.7261
C -0.0198 2.4189 -2.8838
Br -1.5537 -2.2483 -2.9232
H 4.5836 -0.4347 1.3867
C -1.3600 2.6243 -3.0452
H -1.5263 -2.2253 -0.0174
H -0.0981 -1.3003 -0.4426

C=C[C@@H](OC/C=C/O)C1CCC1, C10H16O2

Rotational constants (GHz): 1.253, 0.510, 0.465

28
C10H16O2
C -1.5227 -1.8475 0.2711
H 1.8427 -0.7244 -1.5179
C -1.5765 1.1789 -1.8647
C -2.7527 -0.3071 1.7627
H -2.5669 -0.0609 3.6377
C -0.7335 0.1513 -1.7777
H -2.0737 1.4277 -2.7913
H 4.0943 0.5721 -0.6588
C -1.8187 -1.2445 1.6054
C 3.2787 0.9560 -0.0478
C 0.0179 -0.2127 -0.5329
H -3.3423 0.0620 0.9345
H -1.7825 1.8044 -1.0053
H 1.4471 2.1007 -0.4140
C 2.0726 1.3654 -0.9224
H -2.2566 -1.5003 -0.4628
O -0.2001 -1.5733 -0.1779
H 1.8821 0.1139 1.4170
C 1.5076 -0.0572 -0.7209
H -1.5768 -2.9337 0.3167
H 3.6738 1.6903 0.6500
O -3.1027 0.3010 2.9270
H -1.2320 -1.5819 2.4538
C 2.4174 -0.1951 0.5181
H 2.8898 -1.1571 0.6977
H -0.3069 0.4423 0.2856
H 2.2594 1.7037 -1.9389
H -0.5389 -0.4739 -2.6437

C=C[C@@H](OC/C=C\O)C1CCC1, C10H16O2

Rotational constants (GHz): 1.217, 0.619, 0.431

28
C10H16O2
H 1.0615 1.2635 2.1746
H -0.8171 0.6991 -0.8588
C 0.8659 1.6550 1.1792
C -0.0039 -0.0086 -0.6443
C -1.7355 -2.2790 2.4509
C -1.6946 -1.5475 0.0289
C 1.8632 2.6748 0.5853
H -0.1578 2.0297 1.1388
O -0.4486 -0.9351 0.3423
H -2.4221 -0.7627 -0.2199
C 1.6910 1.9798 -0.7841
H -1.5852 -2.1760 -0.8598
H -0.8564 0.3746 -3.2180
C -2.1689 -2.3621 1.1889
H 0.2215 -0.9037 -4.0039
H 0.8975 2.4472 -1.3690
H 2.5669 1.8533 -1.4153
C 1.1541 0.7423 -0.0336
C -0.1082 -0.3997 -3.1070
O -0.7709 -1.4615 2.9332
H 2.8653 2.5225 0.9820
H -2.1557 -2.9074 3.2228
H 1.6107 3.7298 0.6541
H -2.9525 -3.0776 0.9854
H 1.9615 0.0423 0.1917
H -0.3984 -0.9944 2.1701
H 1.1311 -1.4901 -1.8050
C 0.3858 -0.7084 -1.9097